Computed conformers of CO/C(CCO)=N\CN(C)C (gas phase, atoms numbered as in the SMILES, hydrogens last, machine-learned potential, ±0.1 kcal/mol):

conformer,shape,energy above the lowest (kcal/mol)
1,C1-O2-C3-C4 0°; O2-C3-C4-C5 -173°; C3-C4-C5-O6 -62°; C4-C5-O6-H19 62°; C3-N7-C8-N9 -176°; hydrogen bond O6-H···N7 2.05 Å,0.00
2,C1-O2-C3-C4 -3°; O2-C3-C4-C5 177°; C3-C4-C5-O6 63°; C4-C5-O6-H19 -64°; C3-N7-C8-N9 175°; hydrogen bond O6-H···N7 2.08 Å,0.96
3,C1-O2-C3-C4 0°; O2-C3-C4-C5 -173°; C3-C4-C5-O6 -62°; C4-C5-O6-H19 63°; C3-N7-C8-N9 -105°; hydrogen bond O6-H···N7 2.04 Å,1.28
4,C1-O2-C3-C4 2°; O2-C3-C4-C5 -176°; C3-C4-C5-O6 -63°; C4-C5-O6-H19 63°; C3-N7-C8-N9 171°; hydrogen bond O6-H···N7 2.08 Å,1.48
5,C1-O2-C3-C4 0°; O2-C3-C4-C5 -180°; C3-C4-C5-O6 -180°; C4-C5-O6-H19 180°; C3-N7-C8-N9 -180°,3.61